**Computed enthalpies of homolysis (gas phase, 298.15 K, some bonds left out, from a machine-learned potential, ±2 kJ/mol)**

NC(=O)CC(=O)CC1CC1

| bond | radicals formed | enthalpy of homolysis (kJ/mol) |
| --- | --- | --- |
| C-N | [NH2] (amino radical) + O=[C]CC(=O)CC1CC1 | 422.0 |
| C-C | N[C]=O + [CH2]C(=O)CC1CC1 | 346.5 |
| C-C | [CH2]C(N)=O + O=[C]CC1CC1 | 340.6 |
| C-C | NC(=O)C[C]=O + [CH2]C1CC1 | 345.2 |
| C-C | [CH2]C(=O)CC(N)=O + [CH]1CC1 | 387.5 |
| N-H | [NH]C(=O)CC(=O)CC1CC1 + [H] (hydrogen atom) | 479.0 |
| C-H | NC(=O)[CH]C(=O)CC1CC1 + [H] (hydrogen atom) | 382.2 |
| C-H | NC(=O)CC(=O)[CH]C1CC1 + [H] (hydrogen atom) | 364.1 |
| C-H | NC(=O)CC(=O)C[C]1CC1 + [H] (hydrogen atom) | 447.1 |
| C-H | NC(=O)CC(=O)CC1[CH]C1 + [H] (hydrogen atom) | 456.4 |

COC(=O)C1CCCCC1C(C)=O

| bond | radicals formed | enthalpy of homolysis (kJ/mol) |
| --- | --- | --- |
| C-O | [CH3] (methyl radical) + CC(=O)C1CCCCC1C([O])=O | 370.1 |
| C-O | C[O] (methoxy radical) + CC(=O)C1CCCCC1[C]=O | 423.1 |
| C-C | CO[C]=O + CC(=O)C1[CH]CCCC1 | 396.5 |
| C-C | COC(=O)C1[CH]CCCC1 + C[C]=O (acetyl radical) | 354.9 |
| C-C | COC(=O)C1CCCCC1[C]=O + [CH3] (methyl radical) | 358.7 |
| C-H | [CH2]OC(=O)C1CCCCC1C(C)=O + [H] (hydrogen atom) | 416.4 |
| C-H | COC(=O)[C]1CCCCC1C(C)=O + [H] (hydrogen atom) | 389.4 |
| C-H | COC(=O)C1[CH]CCCC1C(C)=O + [H] (hydrogen atom) | 416.2 |
| C-H | COC(=O)C1C[CH]CCC1C(C)=O + [H] (hydrogen atom) | 415.6 |
| C-H | COC(=O)C1CC[CH]CC1C(C)=O + [H] (hydrogen atom) | 415.3 |
| C-H | COC(=O)C1CCC[CH]C1C(C)=O + [H] (hydrogen atom) | 418.8 |
| C-H | COC(=O)C1CCCC[C]1C(C)=O + [H] (hydrogen atom) | 388.9 |
| C-H | [CH2]C(=O)C1CCCCC1C(=O)OC + [H] (hydrogen atom) | 404.5 |

CN(C)COC(=O)CCO

| bond | radicals formed | enthalpy of homolysis (kJ/mol) |
| --- | --- | --- |
| C-N | [CH3] (methyl radical) + C[N]COC(=O)CCO | 349.6 |
| C-N | C[N]C + [CH2]OC(=O)CCO | 350.6 |
| C-O | [CH2]N(C)C + [O]C(=O)CCO | 364.6 |
| C-O | CN(C)C[O] + O=[C]CCO | 422.2 |
| C-C | CN(C)CO[C]=O + [CH2]CO | 392.9 |
| C-C | [CH2]C(=O)OCN(C)C + [CH2]O | 356.9 |
| C-O | [CH2]CC(=O)OCN(C)C + [OH] (hydroxyl radical) | 402.6 |
| C-H | [CH2]N(C)COC(=O)CCO + [H] (hydrogen atom) | 393.1 |
| C-H | CN(C)[CH]OC(=O)CCO + [H] (hydrogen atom) | 410.9 |
| C-H | CN(C)COC(=O)[CH]CO + [H] (hydrogen atom) | 403.0 |
| C-H | CN(C)COC(=O)C[CH]O + [H] (hydrogen atom) | 409.4 |
| O-H | CN(C)COC(=O)CC[O] + [H] (hydrogen atom) | 451.5 |

CC(=O)C1(Br)CCC(C#N)C1

| bond | radicals formed | enthalpy of homolysis (kJ/mol) |
| --- | --- | --- |
| C-C | [CH3] (methyl radical) + N#CC1CCC(Br)([C]=O)C1 | 364.4 |
| C-C | C[C]=O (acetyl radical) + N#CC1CC[C](Br)C1 | 329.6 |
| C-Br | CC(=O)[C]1CCC(C#N)C1 + [Br] (bromine atom) | 243.4 |
| C-C | CC(=O)C1(Br)C[CH]CC1 + [C]#N | 490.2 |
| C-H | [CH2]C(=O)C1(Br)CCC(C#N)C1 + [H] (hydrogen atom) | 401.6 |
| C-H | CC(=O)C1(Br)[CH]CC(C#N)C1 + [H] (hydrogen atom) | 391.1 |
| C-H | CC(=O)C1(Br)C[CH]C(C#N)C1 + [H] (hydrogen atom) | 411.3 |
| C-H | CC(=O)C1(Br)CC[C](C#N)C1 + [H] (hydrogen atom) | 371.2 |
| C-H | CC(=O)C1(Br)[CH]C(C#N)CC1 + [H] (hydrogen atom) | 399.3 |

CC(=O)OCCC(F)F

| bond | radicals formed | enthalpy of homolysis (kJ/mol) |
| --- | --- | --- |
| C-C | [CH3] (methyl radical) + O=[C]OCCC(F)F | 396.5 |
| C-O | C[C]=O (acetyl radical) + [O]CCC(F)F | 418.3 |
| C-O | CC([O])=O + [CH2]CC(F)F | 371.6 |
| C-C | [CH2]OC(C)=O + [CH2]C(F)F | 383.6 |
| C-C | [CH2]COC(C)=O + F[CH]F | 404.0 |
| C-F | CC(=O)OCC[CH]F + [F] (fluorine atom) | 508.3 |
| C-H | [CH2]C(=O)OCCC(F)F + [H] (hydrogen atom) | 412.4 |
| C-H | CC(=O)O[CH]CC(F)F + [H] (hydrogen atom) | 412.1 |
| C-H | CC(=O)OC[CH]C(F)F + [H] (hydrogen atom) | 427.1 |
| C-H | CC(=O)OCC[C](F)F + [H] (hydrogen atom) | 425.5 |

CSC1CCC(NC(C)=O)CC1

| bond | radicals formed | enthalpy of homolysis (kJ/mol) |
| --- | --- | --- |
| C-S | [CH3] (methyl radical) + CC(=O)NC1CCC([S])CC1 | 307.9 |
| C-S | C[S] + CC(=O)NC1CC[CH]CC1 | 303.8 |
| C-N | CSC1CC[CH]CC1 + CC([NH])=O | 403.9 |
| C-N | CSC1CCC([NH])CC1 + C[C]=O (acetyl radical) | 405.1 |
| C-C | CSC1CCC(N[C]=O)CC1 + [CH3] (methyl radical) | 368.7 |
| C-H | [CH2]SC1CCC(NC(C)=O)CC1 + [H] (hydrogen atom) | 390.7 |
| C-H | CS[C]1CCC(NC(C)=O)CC1 + [H] (hydrogen atom) | 386.8 |
| C-H | CSC1[CH]CC(NC(C)=O)CC1 + [H] (hydrogen atom) | 409.6 |
| C-H | CSC1C[CH]C(NC(C)=O)CC1 + [H] (hydrogen atom) | 416.4 |
| C-H | CSC1CC[C](NC(C)=O)CC1 + [H] (hydrogen atom) | 398.4 |
| N-H | CSC1CCC([N]C(C)=O)CC1 + [H] (hydrogen atom) | 448.5 |
| C-H | [CH2]C(=O)NC1CCC(SC)CC1 + [H] (hydrogen atom) | 411.9 |

CC(=O)NN1CCOC(C(N)=O)C1

| bond | radicals formed | enthalpy of homolysis (kJ/mol) |
| --- | --- | --- |
| C-C | [CH3] (methyl radical) + NC(=O)C1CN(N[C]=O)CCO1 | 365.4 |
| C-N | C[C]=O (acetyl radical) + [NH]N1CCOC(C(N)=O)C1 | 317.4 |
| N-N | CC([NH])=O + NC(=O)C1C[N]CCO1 | 300.0 |
| C-C | CC(=O)NN1C[CH]OCC1 + N[C]=O | 365.9 |
| C-N | CC(=O)NN1CCOC([C]=O)C1 + [NH2] (amino radical) | 431.9 |
| C-H | [CH2]C(=O)NN1CCOC(C(N)=O)C1 + [H] (hydrogen atom) | 411.0 |
| N-H | CC(=O)[N]N1CCOC(C(N)=O)C1 + [H] (hydrogen atom) | 357.9 |
| C-H | CC(=O)NN1[CH]COC(C(N)=O)C1 + [H] (hydrogen atom) | 396.1 |
| C-H | CC(=O)NN1C[CH]OC(C(N)=O)C1 + [H] (hydrogen atom) | 407.8 |
| N-H | CC(=O)NN1CCOC(C([NH])=O)C1 + [H] (hydrogen atom) | 486.1 |
| C-H | CC(=O)NN1[CH]C(C(N)=O)OCC1 + [H] (hydrogen atom) | 397.2 |

CC(=N)OCc1ccc(F)cc1

| bond | radicals formed | enthalpy of homolysis (kJ/mol) |
| --- | --- | --- |
| C-C | [CH3] (methyl radical) + N=[C]OCc1ccc(F)cc1 | 397.9 |
| C-O | C[C]=N + [O]Cc1ccc(F)cc1 | 410.7 |
| C-O | CC(=N)[O] + [CH2]c1ccc(F)cc1 | 281.8 |
| C-C | [CH2]OC(C)=N + Fc1cc[c]cc1 | 428.2 |
| C-F | CC(=N)OCc1cc[c]cc1 + [F] (fluorine atom) | 530.3 |
| C-H | [CH2]C(=N)OCc1ccc(F)cc1 + [H] (hydrogen atom) | 403.0 |
| N-H | CC(=[N])OCc1ccc(F)cc1 + [H] (hydrogen atom) | 410.9 |
| C-H | CC(=N)O[CH]c1ccc(F)cc1 + [H] (hydrogen atom) | 360.2 |
| C-H | CC(=N)OCc1[c]cc(F)cc1 + [H] (hydrogen atom) | 473.0 |
| C-H | CC(=N)OCc1c[c]c(F)cc1 + [H] (hydrogen atom) | 481.4 |